# Calculated proton affinities (isolated molecules, 298.15 K, from a machine-learned potential, ±2 kJ/mol)

## CS(=O)(=O)C1CCC(=O)C(Cl)C1

{"ion_formed": "CS(=O)(=[OH+])C1CCC(=O)C(Cl)C1", "atom": "O", "proton_affinity_kj_per_mol": 798}

## CS(=O)(=O)C1CCC(=O)C(O)C1

{"ion_formed": "CS(=O)(=O)C1CCC(=[OH+])C(O)C1", "atom": "O", "proton_affinity_kj_per_mol": 849}
{"ion_formed": "CS(=O)(=O)C1CCC(=O)C([OH2+])C1", "atom": "O", "proton_affinity_kj_per_mol": 842}
{"ion_formed": "CS(=O)(=[OH+])C1CCC(=O)C(O)C1", "atom": "O", "proton_affinity_kj_per_mol": 800}

## CS(=O)(=O)C1CCC(=O)C(S(C)(=O)=O)C1

{"ion_formed": "CS(=O)(=O)C1CCC(=[OH+])C(S(C)(=O)=O)C1", "atom": "O", "proton_affinity_kj_per_mol": 849}
{"ion_formed": "CS(=O)(=O)C1CCC(=O)C(S(C)(=O)=[OH+])C1", "atom": "O", "proton_affinity_kj_per_mol": 839}
{"ion_formed": "CS(=O)(=O)C1CC(S(C)(=O)=[OH+])CCC1=O", "atom": "O", "proton_affinity_kj_per_mol": 813}

## CS(=O)(=O)C1CCC(=O)C(S)C1

{"ion_formed": "CS(=O)(=O)C1CCC(=[OH+])C(S)C1", "atom": "O", "proton_affinity_kj_per_mol": 854}
{"ion_formed": "CS(=O)(=[OH+])C1CCC(=O)C(S)C1", "atom": "O", "proton_affinity_kj_per_mol": 820}
{"ion_formed": "CS(=O)(=O)C1CCC(=O)C([SH2+])C1", "atom": "S", "proton_affinity_kj_per_mol": 811}

## CS(=O)(=O)C1CCC(=O)C([N+](=O)[O-])C1

{"ion_formed": "CS(=O)(=[OH+])C1CCC(=O)C([N+](=O)[O-])C1", "atom": "O", "proton_affinity_kj_per_mol": 787}

## CS(=O)(=O)C1CCC(=O)CC1

{"ion_formed": "CS(=O)(=[OH+])C1CCC(=O)CC1", "atom": "O", "proton_affinity_kj_per_mol": 804}

## CSC1CC(C(C)C)CCC1=O

{"ion_formed": "CSC1CC(C(C)C)CCC1=[OH+]", "atom": "O", "proton_affinity_kj_per_mol": 873}
{"ion_formed": "C[SH+]C1CC(C(C)C)CCC1=O", "atom": "S", "proton_affinity_kj_per_mol": 867}

## CSC1CC(C(F)(F)F)CCC1=O

{"ion_formed": "C[SH+]C1CC(C(F)(F)F)CCC1=O", "atom": "S", "proton_affinity_kj_per_mol": 838}
{"ion_formed": "CSC1CC(C(F)(F)F)CCC1=[OH+]", "atom": "O", "proton_affinity_kj_per_mol": 837}

## CSC1CC(CO)CCC1=O

{"ion_formed": "CSC1CC(CO)CCC1=[OH+]", "atom": "O", "proton_affinity_kj_per_mol": 884}
{"ion_formed": "C[SH+]C1CC(CO)CCC1=O", "atom": "S", "proton_affinity_kj_per_mol": 869}
{"ion_formed": "CSC1CC(C[OH2+])CCC1=O", "atom": "O", "proton_affinity_kj_per_mol": 771}

## CSC1CC(Cl)CCC1=O

{"ion_formed": "C[SH+]C1CC(Cl)CCC1=O", "atom": "S", "proton_affinity_kj_per_mol": 853}
{"ion_formed": "CSC1CC(Cl)CCC1=[OH+]", "atom": "O", "proton_affinity_kj_per_mol": 848}

## CSC1CC(N(C)C)CCC1=O

{"ion_formed": "CSC1CC([NH+](C)C)CCC1=O", "atom": "N", "proton_affinity_kj_per_mol": 963}
{"ion_formed": "C[SH+]C1CC(N(C)C)CCC1=O", "atom": "S", "proton_affinity_kj_per_mol": 879}

## CSC1CC(N)CCC1=O

{"ion_formed": "CSC1CC([NH3+])CCC1=O", "atom": "N", "proton_affinity_kj_per_mol": 915}
{"ion_formed": "C[SH+]C1CC(N)CCC1=O", "atom": "S", "proton_affinity_kj_per_mol": 863}